# Deprotonation enthalpies (calculated, gas phase, 298.15 K, ±0.02 eV)

## CCOC1CC(NO)N1

ion formed        atom  deprotonation enthalpy (eV)
CCOC1CC(NO)[N-]1  N     16.097
CCOC1CC(N[O-])N1  O     16.178
CCOC1CC([N-]O)N1  N     16.436

## CC(=O)c1ncnn1C

ion formed           atom  deprotonation enthalpy (eV)
[CH2-]C(=O)c1ncnn1C  C     15.415

## CCNC(=O)OCN

ion formed      atom  deprotonation enthalpy (eV)
CC[N-]C(=O)OCN  N     15.616

## CC(N)CCC=O

ion formed      atom  deprotonation enthalpy (eV)
CC(N)C[CH-]C=O  C     15.549

## NC(=O)CSCCO

ion formed       atom  deprotonation enthalpy (eV)
[NH-]C(=O)CSCCO  N     15.004
NC(=O)[CH-]SCCO  C     15.325

## CSC1NC1[N+](=O)[O-]

ion formed              atom  deprotonation enthalpy (eV)
CSC1[N-]C1[N+](=O)[O-]  N     15.109
CSC1N[C-]1[N+](=O)[O-]  C     15.697